Bonds broken and formed, calculated (isolated molecules, 298.15 K, bond dissociation enthalpies in kcal/mol, ±0.5 kcal/mol)

C#CCS(C)(=O)=O + methane, C → CCS(C)(=O)=O + acetylene, C#C; broken C-C in C#CCS(C)(=O)=O 125.5, C-H in methane, C 104.7; formed C-C in CCS(C)(=O)=O 93.3, C-H in acetylene, C#C 133.2; ΔH 230.2 - 226.5 = 3.7 kcal/mol

C#CC[Si](C)(C)C + bromine, BrBr → bromoacetylene, C#CBr + C[Si](C)(C)CBr; broken C-C in C#CC[Si](C)(C)C 125.4, Br-Br in bromine, BrBr 46.0; formed C-Br in bromoacetylene, C#CBr 95.3, C-Br in C[Si](C)(C)CBr 69.3; ΔH 171.4 - 164.6 = 6.8 kcal/mol